## Computed geometry (gas phase, Å, at the energy minimum)

### CP(C)OB(O)[C@H]1CCNCN1, C6H16BN2O2P

28
CP(C)OB(O)[C@H]1CCNCN1
C -0.5847 -0.3235 -0.6797
H 2.5683 3.2178 -0.9465
H 0.2985 -1.1087 1.1315
O -1.9348 1.7709 -0.2083
H -2.5677 1.1373 -0.5687
N -1.7453 -0.6487 -1.5301
H -2.5813 -2.2240 -2.6092
H 0.3629 -0.4959 -1.2119
H 2.2300 3.8204 0.6918
B -0.7174 1.1745 -0.1720
C -0.6972 -2.7204 0.0928
C -1.7317 -2.0535 -1.9502
P 1.8785 1.4166 0.5130
H -0.8096 -3.3827 0.9508
H 0.2263 -3.0037 -0.4191
C 2.6740 3.0079 0.1164
H -0.8110 -2.2922 -2.4998
H 3.7377 2.9357 0.3467
H 3.0656 1.4025 2.6112
C -0.6037 -1.2644 0.5354
H -1.7195 -0.0678 -2.3615
H 1.4701 0.6660 2.7806
N -1.8002 -2.9622 -0.8334
H 1.6186 2.4361 2.7134
H -2.6800 -2.8167 -0.3516
H -1.4660 -1.0239 1.1645
C 2.0153 1.4952 2.3318
O 0.3043 1.9075 0.3621

Rotational constants (GHz): 1.504, 0.427, 0.381

### CP(C)OB(O)[C@H]1CN[C@@](F)(Cl)[C@H]1C(=O)Nc1ccccc1, C13H18BClFN2O3P

40
CP(C)OB(O)[C@H]1CN[C@@](F)(Cl)[C@H]1C(=O)Nc1ccccc1
H 1.7229 1.3007 -1.1409
N 0.6265 -1.5863 -0.0108
H 1.6207 2.3701 0.9279
H -2.9901 -3.9139 -1.6310
H -2.3953 -5.9012 -0.2821
O -1.1202 2.4947 0.3133
O -0.2309 -0.1438 -1.5646
C -1.2898 4.9802 -0.5277
C -1.7851 -5.0108 -0.2389
C -2.1166 -3.8936 -0.9944
B -0.4268 1.5977 1.0710
C -0.6571 -4.9708 0.5749
C 2.9723 0.1415 0.1797
H -2.6854 2.9246 -1.9232
H -1.4961 3.4563 -3.1370
Cl 3.7419 -1.0935 -0.8356
H -2.3477 4.8441 -0.3023
H -2.0616 1.0261 1.9219
C 1.7778 0.5888 2.1402
C 1.1429 1.3897 0.9813
H 3.5945 -0.5027 2.0013
C 1.6128 0.6312 -0.2930
H 2.2756 1.2593 2.8402
C -0.2144 -2.7046 -0.1339
H -0.7903 5.4295 0.3288
C 0.1235 -3.8266 0.6273
H -1.4214 1.8034 -2.4990
C 0.5948 -0.4265 -0.7087
H -1.1862 5.6570 -1.3767
H -1.6003 -1.8743 -1.5428
H -0.3815 -5.8312 1.1681
P -0.5029 3.3902 -0.9511
N 2.7427 -0.3261 1.4886
C -1.3436 -2.7370 -0.9527
O -1.1187 0.8503 1.9728
H 1.0043 -3.7969 1.2564
C -1.6492 2.8383 -2.2511
F 3.8399 1.2247 0.1562
H 1.3779 -1.6618 0.6638
H 1.0401 0.0031 2.6836

Rotational constants (GHz): 0.297, 0.181, 0.137

### CP(C)OB(O)[C@H]1CN[C@@](F)(Cl)[C@@H]1C(=O)Nc1ccccc1, C13H18BClFN2O3P

40
CP(C)OB(O)[C@H]1CN[C@@](F)(Cl)[C@@H]1C(=O)Nc1ccccc1
H -0.3193 -0.3217 -1.2276
C -3.4783 -0.3923 4.1426
N -2.2047 0.0919 0.6804
C -0.3434 0.6633 -0.7529
O 3.2491 0.0920 -1.2293
C -4.8095 -0.6848 3.8772
H 1.3537 0.8776 -2.9251
F -1.9207 2.4732 -0.9618
C -3.0298 -0.1542 1.7965
C -1.1664 1.5749 -1.6796
H -3.1250 -0.3679 5.1637
H -5.4956 -0.8890 4.6861
C -4.3678 -0.4468 1.5237
C 5.2922 -0.8340 -2.5504
C -5.2513 -0.7108 2.5582
H -0.5508 2.3981 -3.4471
H 3.4468 -2.5085 0.2399
Cl -2.4164 0.6253 -2.6088
C -2.5779 -0.1258 3.1149
C -0.9121 0.4827 0.6493
H 5.6109 0.1488 -2.8927
H -4.7122 -0.4630 0.4971
H 4.5347 -1.2270 -3.2289
H 4.8548 -3.1133 -0.6441
B 2.2538 0.3652 -0.3370
C 4.0124 -2.4217 -0.6853
H 1.8321 2.5148 -2.4555
H 3.3762 -2.6813 -1.5330
P 4.6578 -0.7197 -0.8436
H -2.6726 0.0465 -0.2122
H 1.5168 0.1227 1.4173
H -6.2842 -0.9340 2.3322
C 1.0572 1.2915 -0.8184
O -0.2152 0.6382 1.6447
C 1.1069 1.7245 -2.2784
H -1.5484 0.1036 3.3270
O 2.2985 -0.1545 0.9105
N -0.2506 2.2217 -2.5038
H 6.1602 -1.4944 -2.5554
H 1.0378 2.1881 -0.1902

Rotational constants (GHz): 0.368, 0.125, 0.102

### CP(C)OB(O)c1c(C(N)=O)cc(C#N)c(P(C)C)c1F, C12H16BFN2O3P2

37
CP(C)OB(O)c1c(C(N)=O)cc(C#N)c(P(C)C)c1F
C 1.0777 -2.0958 -3.2157
N -1.8677 -0.4196 4.8812
H -2.9620 0.7275 1.9773
C -2.5249 1.5118 -0.6892
B 0.1995 1.2824 -1.5618
O -2.1711 1.5568 -1.8598
O 0.6334 2.5536 -1.7602
N -3.7666 1.8674 -0.2946
C -1.9372 0.6740 1.6381
P -0.3175 -1.1601 -2.5062
C -0.9719 0.1941 2.5246
P 1.5806 -0.5893 3.3888
C -1.4180 -0.1618 3.8455
H 2.4961 1.6334 3.6872
C 0.3757 0.0542 2.1495
O 0.3819 0.3465 -2.5409
H 3.7050 0.3800 3.9459
H 3.2707 0.8522 2.2898
H -4.3740 2.2631 -0.9888
C 2.3678 -1.9470 2.4341
H 1.6327 -2.7306 2.2568
H 2.7899 -1.6196 1.4874
H -0.7617 -0.6523 -4.8491
C -1.5683 1.0273 0.3480
F 1.9395 0.2983 0.4076
H -1.7748 -1.9835 -4.2405
H 0.9187 2.6849 -2.6671
H -3.9877 2.0083 0.6717
C 2.8891 0.6963 3.2958
H 3.1590 -2.3657 3.0562
H 1.8742 -2.1864 -2.4791
C 0.6685 0.4213 0.8374
H 0.7330 -3.0982 -3.4728
H -2.1590 -0.3098 -3.8017
C -0.2464 0.9004 -0.0837
H 1.4642 -1.6060 -4.1096
C -1.3486 -1.0083 -4.0018

Rotational constants (GHz): 0.360, 0.196, 0.156

### CP(C)OB(O)c1cccc(N)c1/C=N/O, C9H14BN2O3P

30
CP(C)OB(O)c1cccc(N)c1/C=N/O
H 0.5727 -2.8972 -3.9898
H 1.4360 2.0008 4.2147
H 1.3072 1.5164 -2.8262
C 1.8417 2.0526 0.8537
H -2.1968 -0.0436 -3.2585
H -2.0036 -1.6341 -2.4863
C 0.8243 1.1787 0.4713
H -1.2748 -0.3977 -0.0081
O 0.2011 -0.2788 -1.5549
H 0.1836 -2.9334 -2.2519
H 1.7871 -2.4020 -2.8069
N -1.8419 -0.9268 1.8692
P 0.1328 -0.6804 -3.1628
H 2.4638 2.5003 0.0933
C 0.7225 -2.3971 -3.0326
O 1.3358 1.7966 -1.9049
O -2.7837 -1.6847 1.1482
C 0.2222 0.9063 2.8295
C -1.0942 -0.2786 1.0519
C 1.2705 1.7739 3.1689
C -1.6573 -0.9885 -3.2937
H -1.1777 -0.3574 3.6113
H -0.2161 0.4745 4.7641
N -0.5845 0.4254 3.8322
H -1.8643 -1.4636 -4.2532
H -3.2985 -2.0966 1.8453
C 2.0673 2.3414 2.1972
H 2.8662 3.0117 2.4828
B 0.7637 0.8834 -1.0714
C -0.0052 0.5985 1.4678

Rotational constants (GHz): 0.657, 0.318, 0.229

### CP(C)OB(O)c1ccccc1C(=O)N[C@H]1OCCCC[C@H]1O, C15H23BNO5P

46
CP(C)OB(O)c1ccccc1C(=O)N[C@H]1OCCCC[C@H]1O
H 4.6859 3.5223 -1.5799
H 1.7596 3.9515 2.1308
H -1.6398 -4.3974 -0.0326
H 5.3801 1.3172 -2.4603
C -0.5179 -1.6640 -0.3308
O -0.7474 2.0969 -1.7473
C -3.1455 -2.9408 0.4348
O 1.0232 -1.2627 -2.6365
H 0.8614 -0.2263 0.3324
H 2.3825 3.8737 -0.7930
B 0.2381 2.1130 -0.7965
C 1.7452 1.8549 -1.1826
C -0.9647 1.4216 2.7487
O -2.3294 -0.0659 -0.2770
H -3.8276 -1.8268 -1.2818
O -0.6463 -1.8009 1.0593
H -1.0435 -3.0061 2.5869
H -2.6351 -3.0646 -1.6468
H 0.0879 -3.6980 1.4176
C -0.8407 -3.1282 1.5244
H -1.6735 2.2494 2.7732
P 0.5440 1.8772 1.8442
H -0.1819 -2.5916 -0.8072
H -1.9688 0.7198 -0.6997
H -3.3135 -2.1725 1.1914
C 0.9156 3.4785 2.6303
H 1.1885 3.3048 3.6718
C 3.9793 2.7047 -1.6084
H -0.4094 1.9227 -2.6275
C -1.8390 -1.2058 -0.9596
H -1.6245 -0.9631 -2.0050
H -2.3487 -4.6232 1.5475
N 0.5029 -0.6519 -0.5127
C 3.4609 0.4154 -2.1409
H -1.4194 0.5636 2.2534
C 4.3700 1.4646 -2.1054
C -2.9060 -2.2876 -0.9262
C 2.6785 2.8975 -1.1572
C -1.9968 -3.8611 0.8499
H 0.0484 4.1377 2.5887
O -0.1908 2.4261 0.4568
H 3.7432 -0.5556 -2.5239
H -4.0607 -3.5302 0.3682
H -0.6936 1.1391 3.7670
C 1.2029 -0.5359 -1.6705
C 2.1665 0.6079 -1.6679

Rotational constants (GHz): 0.353, 0.188, 0.150